Conformers, computed (gas phase, atoms numbered as in the SMILES, hydrogens last, from a machine-learned potential, ±0.4 kJ/mol)

Cc1ccc([C@@H](O)/C=C/C(=O)[C@H]2CO2)cc1

{"conformer": "1", "shape": "C4-C5-C6-O7 -17°; C5-C6-O7-H23 176°; C5-C6-C8-C9 115°; C8-C9-C10-O11 -8°; C9-C10-C12-C13 -47°", "energy_above_the_lowest_kj_per_mol": 0.00}
{"conformer": "2", "shape": "C4-C5-C6-O7 -52°; C5-C6-O7-H23 -51°; C5-C6-C8-C9 -119°; C8-C9-C10-O11 167°; C9-C10-C12-C13 -47°", "energy_above_the_lowest_kj_per_mol": 0.01}
{"conformer": "3", "shape": "C4-C5-C6-O7 129°; C5-C6-O7-H23 -49°; C5-C6-C8-C9 -120°; C8-C9-C10-O11 2°; C9-C10-C12-C13 139°", "energy_above_the_lowest_kj_per_mol": 3.86}
{"conformer": "4", "shape": "C4-C5-C6-O7 -60°; C5-C6-O7-H23 -46°; C5-C6-C8-C9 -120°; C8-C9-C10-O11 -1°; C9-C10-C12-C13 136°", "energy_above_the_lowest_kj_per_mol": 3.89}
{"conformer": "5", "shape": "C4-C5-C6-O7 113°; C5-C6-O7-H23 -44°; C5-C6-C8-C9 -117°; C8-C9-C10-O11 -169°; C9-C10-C12-C13 -149°", "energy_above_the_lowest_kj_per_mol": 6.92}

Cc1ccc([C@@H](O)/C=C\C(=O)[C@@H]2CO2)cc1

{"conformer": "1", "shape": "C4-C5-C6-O7 174°; C5-C6-O7-H23 -167°; C5-C6-C8-C9 164°; C8-C9-C10-O11 21°; C9-C10-C12-C13 46°; hydrogen bond O7-H···O11 1.99 Å", "energy_above_the_lowest_kj_per_mol": 0.00}
{"conformer": "2", "shape": "C4-C5-C6-O7 139°; C5-C6-O7-H23 -54°; C5-C6-C8-C9 92°; C8-C9-C10-O11 -6°; C9-C10-C12-C13 49°", "energy_above_the_lowest_kj_per_mol": 2.79}
{"conformer": "3", "shape": "C4-C5-C6-O7 -42°; C5-C6-O7-H23 -55°; C5-C6-C8-C9 91°; C8-C9-C10-O11 -4°; C9-C10-C12-C13 49°", "energy_above_the_lowest_kj_per_mol": 2.82}
{"conformer": "4", "shape": "C4-C5-C6-O7 137°; C5-C6-O7-H23 -54°; C5-C6-C8-C9 90°; C8-C9-C10-O11 -3°; C9-C10-C12-C13 49°", "energy_above_the_lowest_kj_per_mol": 2.88}
{"conformer": "5", "shape": "C4-C5-C6-O7 135°; C5-C6-O7-H23 -55°; C5-C6-C8-C9 88°; C8-C9-C10-O11 -1°; C9-C10-C12-C13 47°", "energy_above_the_lowest_kj_per_mol": 2.96}